# Reaction enthalpies from bond strengths (calculated, isolated molecules, 298.15 K, bond dissociation enthalpies in kJ/mol, machine-learned potential, ±2 kJ/mol)

OC(Cc1ccccc1)C1CC1 + chlorine (ClCl) → hydrogen chloride (Cl) + OC(Cc1cccc(Cl)c1)C1CC1
Broken: H-C in OC(Cc1ccccc1)C1CC1 470.5, Cl-Cl in chlorine (ClCl) 242.0
Formed: H-Cl in hydrogen chloride (Cl) 431.1, C-Cl in OC(Cc1cccc(Cl)c1)C1CC1 405.7
ΔH = 712.5 - 836.8 = -124.3 kJ/mol

OC(Cc1ccccc1)CC1CC1 + methane (C) → ethylcyclopropane (CCC1CC1) + (2-hydroxyethyl)benzene (OCCc1ccccc1)
Broken: C-C in OC(Cc1ccccc1)CC1CC1 354.4, C-H in methane (C) 438.0
Formed: C-C in ethylcyclopropane (CCC1CC1) 362.8, C-H in (2-hydroxyethyl)benzene (OCCc1ccccc1) 399.0
ΔH = 792.4 - 761.8 = 30.6 kJ/mol